Geometry (calculated, isolated molecules, Å, at the energy minimum)

24
C8H12O4
C -2.2135 2.7363 -0.9853
O 1.1732 -1.4755 -0.2251
H 1.2015 -4.6735 0.4569
H 0.1359 -3.8342 -0.6971
H 1.8689 -3.8590 -0.9823
H -1.4553 3.1516 -1.6456
H -0.9992 2.8200 0.8000
O 1.4200 -2.4790 1.7708
H -2.7954 2.0105 -1.5535
H 0.2611 1.0157 1.8198
H 2.1718 -0.2761 1.1351
C 1.3352 -0.2188 0.4468
H -0.5469 -0.5263 1.5008
C 1.5903 0.7937 -0.6689
C 0.0393 0.2713 1.0534
C -0.6478 0.9455 -0.1293
C 1.2541 -2.5588 0.5829
C -1.5698 2.0846 0.2292
C 1.1073 -3.8221 -0.2068
H -2.3365 1.6850 0.8973
O 2.6190 1.0029 -1.2376
H -2.8821 3.5402 -0.6837
O 0.4435 1.4558 -0.9352
H -1.1747 0.2101 -0.7424
SMILES: CC[C@@H]1C[C@@H](OC(C)=O)C(=O)O1

24
C8H12O4
O 1.8273 -1.9755 -2.6273
H -0.3891 1.3598 0.3913
H -0.1818 -0.0953 -4.1275
H -1.4691 -0.7725 -0.0355
H -0.5891 -1.5303 1.3036
C 0.6300 -1.1385 -0.4089
C 0.8850 -0.1922 -3.9405
H 0.8308 -2.1929 -0.5565
H -2.4253 1.8465 1.8598
O 1.7794 -0.5626 0.1832
H -2.4284 1.3057 3.5366
H -0.0895 1.7900 2.8148
C -0.0984 0.5578 1.0760
H 1.3794 -0.6594 -4.7840
O 0.4007 -0.5156 -1.6633
C -0.5283 -0.7887 0.5060
C 1.4153 0.4697 1.0060
H -0.2756 0.0834 3.1528
C 1.1189 -1.0127 -2.7117
H 1.2863 0.8068 -3.7811
O 2.2235 1.1473 1.5627
C -2.0999 1.0511 2.5308
C -0.5890 0.8824 2.4769
H -2.6131 0.1356 2.2359
SMILES: CC[C@@H]1C[C@@H](OC(C)=O)OC1=O

24
C7H12O4S
O 0.4625 -2.5440 -0.8393
C -0.4279 0.3763 -0.5867
O 0.9147 0.3535 2.6907
C -0.4983 1.0031 0.8028
H 3.5344 -1.1739 -1.8246
C 1.0515 0.0103 -0.7116
H -0.7453 1.0321 -1.3903
H -1.9864 -0.2888 1.6253
C 0.6894 0.3974 1.5224
H -3.1447 1.1046 -0.1135
H 3.1533 -2.0172 -0.2826
H -3.8887 1.3339 1.4637
H -1.6656 1.1446 2.5796
O 1.5709 -0.1160 0.6024
O 0.9661 -1.3048 -2.9363
C -2.9740 1.4846 0.8938
H -2.7968 2.5582 0.8216
H -0.2899 2.0766 0.7411
H -1.0319 -0.5320 -0.6119
C 2.9404 -1.9467 -1.3449
H 1.6388 0.7382 -1.2721
H 3.0940 -2.9045 -1.8363
S 1.2324 -1.5703 -1.5529
C -1.7988 0.7850 1.5595
SMILES: CC[C@@H]1C[C@H](S(C)(=O)=O)OC1=O

19
C6H10O2S
H -2.4265 -0.9140 -0.4708
H 1.1677 0.8348 2.2806
C -0.4369 -0.9644 -1.3363
C -1.7700 -1.6111 -0.9918
O 1.9568 1.1078 0.4097
H 0.5084 -1.3713 0.5482
H -2.2867 -1.9432 -1.8902
C 1.6794 0.0734 -0.4321
S 0.5478 3.0396 1.6084
C 0.3171 -0.5082 -0.0990
H -1.0347 0.2708 1.4648
H 1.6496 3.2935 2.3221
H 0.1967 -1.6591 -1.8870
O 2.4419 -0.2772 -1.2819
H -0.5943 -0.1021 -1.9880
C 0.8782 1.2978 1.3390
H -0.8396 1.3033 0.0404
H -1.6264 -2.4791 -0.3476
C -0.3285 0.6086 0.7115
SMILES: CC[C@@H]1C[C@H](S)OC1=O